## Interaction energies (calculated, gas phase, molecules kept rigid in the shapes that they have in contact, zero with the same shapes far apart, ±0.1 kcal/mol)

### O=C(F)CCCl and chlorobenzene, Clc1ccccc1, C···Cl

distance (Å)	energy (kcal/mol)
3.57	-3.1
3.77	-5.0
3.97	-5.4
4.17	-5.1
4.37	-4.6
4.67	-3.7
4.97	-2.8
5.47	-1.8
5.97	-1.1
6.97	-0.5
7.97	-0.2
9.97	0.0

### methoxide, C[O-] and chloromethane, CCl, O···H

distance (Å)	energy (kcal/mol)
1.37	-8.6
1.57	-14.5
1.77	-15.8
1.97	-15.1
2.17	-13.6
2.47	-11.2
2.77	-9.0
3.27	-6.3
3.77	-4.6
4.77	-2.8
5.77	-1.8
7.77	-1.0

### C=C(O)CCCl and hydrogen bromide, Br, Cl···Br

distance (Å)	energy (kcal/mol)
3.54	-3.7
3.74	-5.0
3.94	-5.3
4.14	-5.1
4.34	-4.7
4.64	-3.8
4.94	-3.0
5.44	-1.8
5.94	-1.0
6.94	-0.2
7.94	0.0
9.94	0.0

### BCCN and chloroform, ClC(Cl)Cl, B···Cl

distance (Å)	energy (kcal/mol)
2.30	-5.9
2.50	-8.3
2.70	-8.9
2.90	-8.5
3.10	-7.7
3.40	-6.2
3.70	-4.7
4.20	-2.8
4.70	-1.7
5.70	-0.6
6.70	-0.3
8.70	-0.1

### NCCC[SiH3] and benzonitrile, N#Cc1ccccc1, Si···C

distance (Å)	energy (kcal/mol)
3.33	-5.2
3.53	-6.7
3.73	-7.0
3.93	-6.8
4.13	-6.3
4.43	-5.3
4.73	-4.4
5.23	-3.0
5.73	-2.0
6.73	-1.0
7.73	-0.5
9.73	-0.2

### FC(F)[C@@H]1CO1 and hydrogen cyanide, C#N, O···H

distance (Å)	energy (kcal/mol)
1.66	-1.2
1.86	-3.8
2.06	-4.4
2.26	-4.1
2.46	-3.5
2.76	-2.7
3.06	-2.0
3.56	-1.2
4.06	-0.7
5.06	-0.3
6.06	-0.2
8.06	-0.1